## Proton affinities (calculated, isolated molecules, 298.15 K, machine-learned potential, ±3 kJ/mol)

### CC(=O)Nc1cccc(C(=O)CC#N)c1

ion formed: atom, proton affinity (kJ/mol)
- CC(=[OH+])Nc1cccc(C(=O)CC#N)c1: O, 899
- CC(=O)Nc1cccc(C(=[OH+])CC#N)c1: O, 846
- CC(=O)Nc1cccc(C(=O)CC#[NH+])c1: N, 824

### CC(=O)Nc1cccc(C(=O)CC2CC2)c1

- CC(=O)Nc1cccc(C(=[OH+])CC2CC2)c1: O, 899
- CC(=[OH+])Nc1cccc(C(=O)CC2CC2)c1: O, 882

### CC(=O)Nc1cccc(C(=O)CC=O)c1

- CC(=O)Nc1cccc(C(=[OH+])CC=O)c1: O, 899
- CC(=[OH+])Nc1cccc(C(=O)CC=O)c1: O, 891

### CC(=O)Nc1cccc(C(=O)CCN)c1

- CC(=O)Nc1cccc(C(=O)CC[NH3+])c1: N, 972
- CC(=[OH+])Nc1cccc(C(=O)CCN)c1: O, 891